# Calculated conformers of Nc1ccc(CC(=O)OCCl)cc1 (gas phase, atoms numbered as in the SMILES, hydrogens last, from a machine-learned potential, ±0.1 kcal/mol)

conformer	shape	ΔE (kcal/mol)
1	H14-N1-C2-C3 156°; C4-C5-C6-C7 -100°; C5-C6-C7-O8 -92°; C6-C7-O9-C10 -173°; C7-O9-C10-Cl11 85°	0.00
2	H14-N1-C2-C3 -157°; C4-C5-C6-C7 -97°; C5-C6-C7-O8 -98°; C6-C7-O9-C10 -178°; C7-O9-C10-Cl11 -87°	0.05
3	H14-N1-C2-C3 -27°; C4-C5-C6-C7 95°; C5-C6-C7-O8 8°; C6-C7-O9-C10 -175°; C7-O9-C10-Cl11 84°	0.55
4	H14-N1-C2-C3 156°; C4-C5-C6-C7 -91°; C5-C6-C7-O8 -97°; C6-C7-O9-C10 -175°; C7-O9-C10-Cl11 179°	1.54